Bond lengths and angles of CC#C[C@H]1C=C[C@@H](NC(C)=O)C=C1 (computed, isolated molecules, atoms numbered as in the SMILES, hydrogens last):

bond: length (Å)
C1-C2: 1.460
C2#C3: 1.206
C3-C4: 1.470
C4-C5: 1.505
C5=C6: 1.331
C6-C7: 1.501
C7-N8: 1.459
N8-C9: 1.361
C9-C10: 1.509
C9=O11: 1.219
C7-C12: 1.497
C12=C13: 1.331
C13-C4: 1.505

angle: value (degrees)
C1-C2-C3: 179.8
C2-C3-C4: 179.2
C3-C4-C5: 110.9
C3-C4-C13: 110.6
C5-C4-C13: 112.4
C4-C5-C6: 123.5
C5-C6-C7: 123.8
C6-C7-N8: 110.6
C6-C7-C12: 112.7
N8-C7-C12: 109.3
C7-N8-C9: 121.5
N8-C9-C10: 115.5
N8-C9-O11: 122.4
C10-C9-O11: 122.1